Reaction energies, calculated (isolated molecules, 298.15 K, ±0.03 eV)

reaction	type	heat of reaction (eV)	ΔG (eV)	log10 K
CC(C)(C)c1c(CO)cccc1C(N)=O + C (methane) → CC(C)C (isobutane) + Cc1c(CO)cccc1C(N)=O	exchange of groups with methane	-0.387	-0.544	9.2
CC(C)(C)c1c(CO)cccc1C(N)=O → CC(C)(C)c1c(C=O)cccc1C(N)=O + [H][H] (hydrogen)	loss of hydrogen from the alcohol	0.608	0.203	-3.4
CC(C)(C)c1c(CO)cccc1C(N)=O + ClCl (chlorine) → CC(C)(C)c1c(CO)ccc(Cl)c1C(N)=O + Cl (hydrogen chloride)	chlorination of the aromatic ring	-1.167	-1.149	19.4
CC(C)(C)c1c(CO)cccc1C(N)=O + O[N+](=O)[O-] (nitric acid) → CC(C)(C)c1c(C(N)=O)ccc([N+](=O)[O-])c1CO + O (water)	nitration of the aromatic ring with nitric acid	-1.207	-1.137	19.2
CC(C)(C)c1cccc(CN)c1S + C (methane) → CC (ethane) + CC(C)c1cccc(CN)c1S	exchange of groups with methane	-0.019	-0.097	1.6
CC(C)(C)c1cccc(CN)c1S + O[N+](=O)[O-] (nitric acid) → CC(C)(C)c1ccc([N+](=O)[O-])c(CN)c1S + O (water)	nitration of the aromatic ring with nitric acid	-1.244	-1.169	19.8
CC(C)(C)c1cccc(CN)c1S + ClCl (chlorine) → CC(C)(C)c1cccc(C(N)Cl)c1S + Cl (hydrogen chloride)	chlorination of a saturated carbon	-1.405	-1.372	23.2
CC(C)(C)c1cccc(CN)c1S + ClCl (chlorine) → CC(C)(CCl)c1cccc(CN)c1S + Cl (hydrogen chloride)	chlorination of a saturated carbon	-1.253	-1.220	20.6
CC(C)c1c(O)cccc1O + ClCl (chlorine) → CC(CCl)c1c(O)cccc1O + Cl (hydrogen chloride)	chlorination of a saturated carbon	-1.279	-1.249	21.1
CC(C)c1c(O)cccc1O + O[N+](=O)[O-] (nitric acid) → CC(C)c1c(O)ccc([N+](=O)[O-])c1O + O (water)	nitration of the aromatic ring with nitric acid	-1.533	-1.445	24.4
CC(C)c1c(O)cccc1O + ClCl (chlorine) → CC(C)c1c(O)cc(Cl)cc1O + Cl (hydrogen chloride)	chlorination of the aromatic ring	-1.265	-1.245	21.0
CC(C)c1c(O)cccc1O + ClCl (chlorine) → CC(C)c1c(O)ccc(Cl)c1O + Cl (hydrogen chloride)	chlorination of the aromatic ring	-1.329	-1.301	22.0
CC(C)c1cccc(Br)c1C(C)C + O[N+](=O)[O-] (nitric acid) → CC(C)c1ccc([N+](=O)[O-])c(Br)c1C(C)C + O (water)	nitration of the aromatic ring with nitric acid	-1.011	-0.960	16.2
CC(C)c1cccc(Br)c1C(C)C + ClCl (chlorine) → CC(C)c1c(Br)cccc1C(C)(C)Cl + Cl (hydrogen chloride)	chlorination of a saturated carbon	-1.170	-1.093	18.5
CC(C)c1cccc(Br)c1C(C)C + ClCl (chlorine) → CC(C)c1ccc(Cl)c(Br)c1C(C)C + Cl (hydrogen chloride)	chlorination of the aromatic ring	-1.162	-1.134	19.2
CC(C)c1cccc(Br)c1C(C)C + ClCl (chlorine) → CC(C)c1cccc(Br)c1C(C)CCl + Cl (hydrogen chloride)	chlorination of a saturated carbon	-1.253	-1.206	20.4
CC(C)c1cccc(C#N)c1CN + O[N+](=O)[O-] (nitric acid) → CC(C)c1c([N+](=O)[O-])ccc(C#N)c1CN + O (water)	nitration of the aromatic ring with nitric acid	-1.013	-0.936	15.8
CC(C)c1cccc(C#N)c1CN + O (water) → CC(C)c1cccc(C(N)=O)c1CN	addition of water to the C≡N bond	-0.742	-0.209	3.5
CC(C)c1cccc(C#N)c1CN + O[N+](=O)[O-] (nitric acid) → CC(C)c1ccc([N+](=O)[O-])c(C#N)c1CN + O (water)	nitration of the aromatic ring with nitric acid	-1.051	-0.986	16.7
CC(C)c1cccc(C#N)c1CN + ClCl (chlorine) → CC(CCl)c1cccc(C#N)c1CN + Cl (hydrogen chloride)	chlorination of a saturated carbon	-1.262	-1.225	20.7
CC(C)c1cccc(C(C)(C)C)c1C(N)=O + O (water) → CC(C)c1cccc(C(C)(C)C)c1C(=O)O + N (ammonia)	hydrolysis of the C(=O)-N bond	0.084	0.094	-1.6
CC(C)c1cccc(C(C)(C)C)c1C(N)=O + ClCl (chlorine) → CC(C)c1c(Cl)ccc(C(C)(C)C)c1C(N)=O + Cl (hydrogen chloride)	chlorination of the aromatic ring	-1.149	-1.117	18.9
CC(C)c1cccc(C(C)(C)C)c1C(N)=O + O[N+](=O)[O-] (nitric acid) → CC(C)c1cc([N+](=O)[O-])cc(C(C)(C)C)c1C(N)=O + O (water)	nitration of the aromatic ring with nitric acid	-1.361	-1.296	21.9
CC(C)c1cccc(C(C)(C)C)c1C(N)=O + O[N+](=O)[O-] (nitric acid) → CC(C)c1ccc([N+](=O)[O-])c(C(C)(C)C)c1C(N)=O + O (water)	nitration of the aromatic ring with nitric acid	-0.929	-0.854	14.4